# Bond dissociation enthalpies, computed (isolated molecules, 298.15 K, machine-learned potential, ±2 kJ/mol)

## CP(C)CC(=O)CCO

{"bond": "C-P", "radicals_formed": "C[P]C + [CH2]C(=O)CCO", "bond_dissociation_enthalpy_kj_per_mol": 288}
{"bond": "C-P", "radicals_formed": "methyl radical ([CH3]) + C[P]CC(=O)CCO", "bond_dissociation_enthalpy_kj_per_mol": 317}
{"bond": "C-C", "radicals_formed": "[CH2]P(C)C + O=[C]CCO", "bond_dissociation_enthalpy_kj_per_mol": 340}
{"bond": "C-C", "radicals_formed": "[CH2]C(=O)CP(C)C + [CH2]O", "bond_dissociation_enthalpy_kj_per_mol": 350}
{"bond": "C-C", "radicals_formed": "CP(C)C[C]=O + [CH2]CO", "bond_dissociation_enthalpy_kj_per_mol": 361}
{"bond": "C-H", "radicals_formed": "CP(C)[CH]C(=O)CCO + hydrogen atom ([H])", "bond_dissociation_enthalpy_kj_per_mol": 371}
{"bond": "C-H", "radicals_formed": "CP(C)CC(=O)[CH]CO + hydrogen atom ([H])", "bond_dissociation_enthalpy_kj_per_mol": 392}
{"bond": "C-H", "radicals_formed": "CP(C)CC(=O)C[CH]O + hydrogen atom ([H])", "bond_dissociation_enthalpy_kj_per_mol": 396}
{"bond": "C-O", "radicals_formed": "[CH2]CC(=O)CP(C)C + hydroxyl radical ([OH])", "bond_dissociation_enthalpy_kj_per_mol": 404}
{"bond": "C-H", "radicals_formed": "[CH2]P(C)CC(=O)CCO + hydrogen atom ([H])", "bond_dissociation_enthalpy_kj_per_mol": 406}
{"bond": "O-H", "radicals_formed": "CP(C)CC(=O)CC[O] + hydrogen atom ([H])", "bond_dissociation_enthalpy_kj_per_mol": 450}

## C=CS(=O)(=O)CCO

{"bond": "C-S", "radicals_formed": "C=C[S](=O)=O + [CH2]CO", "bond_dissociation_enthalpy_kj_per_mol": 309}
{"bond": "C-S", "radicals_formed": "vinyl radical ([CH]=C) + O=[S](=O)CCO", "bond_dissociation_enthalpy_kj_per_mol": 336}
{"bond": "C-C", "radicals_formed": "[CH2]S(=O)(=O)C=C + [CH2]O", "bond_dissociation_enthalpy_kj_per_mol": 382}
{"bond": "C-H", "radicals_formed": "C=CS(=O)(=O)C[CH]O + hydrogen atom ([H])", "bond_dissociation_enthalpy_kj_per_mol": 389}
{"bond": "C-O", "radicals_formed": "[CH2]CS(=O)(=O)C=C + hydroxyl radical ([OH])", "bond_dissociation_enthalpy_kj_per_mol": 399}
{"bond": "C-H", "radicals_formed": "C=CS(=O)(=O)[CH]CO + hydrogen atom ([H])", "bond_dissociation_enthalpy_kj_per_mol": 426}
{"bond": "O-H", "radicals_formed": "C=CS(=O)(=O)CC[O] + hydrogen atom ([H])", "bond_dissociation_enthalpy_kj_per_mol": 451}
{"bond": "C-H", "radicals_formed": "[CH]=CS(=O)(=O)CCO + hydrogen atom ([H])", "bond_dissociation_enthalpy_kj_per_mol": 465}
{"bond": "C-H", "radicals_formed": "C=[C]S(=O)(=O)CCO + hydrogen atom ([H])", "bond_dissociation_enthalpy_kj_per_mol": 467}

## CS(=O)(=O)OC=CCBr

{"bond": "O-S", "radicals_formed": "C[S](=O)=O + [O]C=CCBr", "bond_dissociation_enthalpy_kj_per_mol": 232}
{"bond": "C-Br", "radicals_formed": "[CH2]C=COS(C)(=O)=O + bromine atom ([Br])", "bond_dissociation_enthalpy_kj_per_mol": 238}
{"bond": "C-S", "radicals_formed": "methyl radical ([CH3]) + O=[S](=O)OC=CCBr", "bond_dissociation_enthalpy_kj_per_mol": 334}
{"bond": "C-H", "radicals_formed": "CS(=O)(=O)OC=C[CH]Br + hydrogen atom ([H])", "bond_dissociation_enthalpy_kj_per_mol": 369}
{"bond": "C-O", "radicals_formed": "CS([O])(=O)=O + [CH]=CCBr", "bond_dissociation_enthalpy_kj_per_mol": 419}
{"bond": "C-H", "radicals_formed": "[CH2]S(=O)(=O)OC=CCBr + hydrogen atom ([H])", "bond_dissociation_enthalpy_kj_per_mol": 439}
{"bond": "C-C", "radicals_formed": "[CH]=COS(C)(=O)=O + [CH2]Br", "bond_dissociation_enthalpy_kj_per_mol": 439}
{"bond": "C-H", "radicals_formed": "CS(=O)(=O)O[C]=CCBr + hydrogen atom ([H])", "bond_dissociation_enthalpy_kj_per_mol": 473}
{"bond": "C-H", "radicals_formed": "CS(=O)(=O)OC=[C]CBr + hydrogen atom ([H])", "bond_dissociation_enthalpy_kj_per_mol": 475}

## O=C(O)CC=Cc1cccc(C2CC2)c1

{"bond": "C-C", "radicals_formed": "O=[C]O + [CH2]C=Cc1cccc(C2CC2)c1", "bond_dissociation_enthalpy_kj_per_mol": 310}
{"bond": "C-H", "radicals_formed": "O=C(O)[CH]C=Cc1cccc(C2CC2)c1 + hydrogen atom ([H])", "bond_dissociation_enthalpy_kj_per_mol": 321}
{"bond": "C-C", "radicals_formed": "[CH2]C(=O)O + [CH]=Cc1cccc(C2CC2)c1", "bond_dissociation_enthalpy_kj_per_mol": 405}
{"bond": "C-H", "radicals_formed": "O=C(O)CC=Cc1cccc([C]2CC2)c1 + hydrogen atom ([H])", "bond_dissociation_enthalpy_kj_per_mol": 409}
{"bond": "C-H", "radicals_formed": "O=C(O)CC=[C]c1cccc(C2CC2)c1 + hydrogen atom ([H])", "bond_dissociation_enthalpy_kj_per_mol": 437}
{"bond": "C-H", "radicals_formed": "O=C(O)CC=Cc1cccc(C2[CH]C2)c1 + hydrogen atom ([H])", "bond_dissociation_enthalpy_kj_per_mol": 453}
{"bond": "C-O", "radicals_formed": "O=[C]CC=Cc1cccc(C2CC2)c1 + hydroxyl radical ([OH])", "bond_dissociation_enthalpy_kj_per_mol": 456}
{"bond": "O-H", "radicals_formed": "[O]C(=O)CC=Cc1cccc(C2CC2)c1 + hydrogen atom ([H])", "bond_dissociation_enthalpy_kj_per_mol": 458}
{"bond": "C-H", "radicals_formed": "O=C(O)C[C]=Cc1cccc(C2CC2)c1 + hydrogen atom ([H])", "bond_dissociation_enthalpy_kj_per_mol": 461}
{"bond": "C-H", "radicals_formed": "O=C(O)CC=Cc1[c]c(C2CC2)ccc1 + hydrogen atom ([H])", "bond_dissociation_enthalpy_kj_per_mol": 470}
{"bond": "C-H", "radicals_formed": "O=C(O)CC=Cc1cc[c]c(C2CC2)c1 + hydrogen atom ([H])", "bond_dissociation_enthalpy_kj_per_mol": 470}
{"bond": "C-H", "radicals_formed": "O=C(O)CC=Cc1c[c]cc(C2CC2)c1 + hydrogen atom ([H])", "bond_dissociation_enthalpy_kj_per_mol": 471}
{"bond": "C-C", "radicals_formed": "O=C(O)CC=Cc1c[c]ccc1 + [CH]1CC1", "bond_dissociation_enthalpy_kj_per_mol": 471}
{"bond": "C-H", "radicals_formed": "O=C(O)CC=Cc1[c]ccc(C2CC2)c1 + hydrogen atom ([H])", "bond_dissociation_enthalpy_kj_per_mol": 472}
{"bond": "C-C", "radicals_formed": "[CH]=CCC(=O)O + [c]1cccc(C2CC2)c1", "bond_dissociation_enthalpy_kj_per_mol": 489}

## CC(CC(C)(C)C)C(C)(C)C

{"bond": "C-C", "radicals_formed": "C[CH]CC(C)(C)C + tert-butyl radical (C[C](C)C)", "bond_dissociation_enthalpy_kj_per_mol": 336}
{"bond": "C-C", "radicals_formed": "[CH2]C(C)C(C)(C)C + tert-butyl radical (C[C](C)C)", "bond_dissociation_enthalpy_kj_per_mol": 349}
{"bond": "C-C", "radicals_formed": "C[CH]C(C)(C)C + [CH2]C(C)(C)C", "bond_dissociation_enthalpy_kj_per_mol": 352}
{"bond": "C-C", "radicals_formed": "methyl radical ([CH3]) + CC(C)(C)[CH]CC(C)(C)C", "bond_dissociation_enthalpy_kj_per_mol": 353}
{"bond": "C-C", "radicals_formed": "C[C](C)CC(C)C(C)(C)C + methyl radical ([CH3])", "bond_dissociation_enthalpy_kj_per_mol": 358}
{"bond": "C-C", "radicals_formed": "C[C](C)C(C)CC(C)(C)C + methyl radical ([CH3])", "bond_dissociation_enthalpy_kj_per_mol": 359}
{"bond": "C-H", "radicals_formed": "C[C](CC(C)(C)C)C(C)(C)C + hydrogen atom ([H])", "bond_dissociation_enthalpy_kj_per_mol": 400}
{"bond": "C-H", "radicals_formed": "CC([CH]C(C)(C)C)C(C)(C)C + hydrogen atom ([H])", "bond_dissociation_enthalpy_kj_per_mol": 406}
{"bond": "C-H", "radicals_formed": "[CH2]C(CC(C)(C)C)C(C)(C)C + hydrogen atom ([H])", "bond_dissociation_enthalpy_kj_per_mol": 419}
{"bond": "C-H", "radicals_formed": "[CH2]C(C)(C)C(C)CC(C)(C)C + hydrogen atom ([H])", "bond_dissociation_enthalpy_kj_per_mol": 426}
{"bond": "C-H", "radicals_formed": "[CH2]C(C)(C)CC(C)C(C)(C)C + hydrogen atom ([H])", "bond_dissociation_enthalpy_kj_per_mol": 426}

## O=C(CCO)Cc1ccc(Cl)cc1

{"bond": "C-C", "radicals_formed": "O=[C]CCO + [CH2]c1ccc(Cl)cc1", "bond_dissociation_enthalpy_kj_per_mol": 302}
{"bond": "C-H", "radicals_formed": "O=C([CH]c1ccc(Cl)cc1)CCO + hydrogen atom ([H])", "bond_dissociation_enthalpy_kj_per_mol": 348}
{"bond": "C-C", "radicals_formed": "[CH2]C(=O)Cc1ccc(Cl)cc1 + [CH2]O", "bond_dissociation_enthalpy_kj_per_mol": 349}
{"bond": "C-C", "radicals_formed": "O=[C]Cc1ccc(Cl)cc1 + [CH2]CO", "bond_dissociation_enthalpy_kj_per_mol": 364}
{"bond": "C-H", "radicals_formed": "O=C([CH]CO)Cc1ccc(Cl)cc1 + hydrogen atom ([H])", "bond_dissociation_enthalpy_kj_per_mol": 393}
{"bond": "C-H", "radicals_formed": "O=C(C[CH]O)Cc1ccc(Cl)cc1 + hydrogen atom ([H])", "bond_dissociation_enthalpy_kj_per_mol": 398}
{"bond": "C-O", "radicals_formed": "[CH2]CC(=O)Cc1ccc(Cl)cc1 + hydroxyl radical ([OH])", "bond_dissociation_enthalpy_kj_per_mol": 403}
{"bond": "C-Cl", "radicals_formed": "O=C(CCO)Cc1cc[c]cc1 + chlorine atom ([Cl])", "bond_dissociation_enthalpy_kj_per_mol": 406}
{"bond": "C-C", "radicals_formed": "[CH2]C(=O)CCO + Clc1cc[c]cc1", "bond_dissociation_enthalpy_kj_per_mol": 408}
{"bond": "O-H", "radicals_formed": "[O]CCC(=O)Cc1ccc(Cl)cc1 + hydrogen atom ([H])", "bond_dissociation_enthalpy_kj_per_mol": 450}
{"bond": "C-H", "radicals_formed": "O=C(CCO)Cc1[c]cc(Cl)cc1 + hydrogen atom ([H])", "bond_dissociation_enthalpy_kj_per_mol": 472}
{"bond": "C-H", "radicals_formed": "O=C(CCO)Cc1c[c]c(Cl)cc1 + hydrogen atom ([H])", "bond_dissociation_enthalpy_kj_per_mol": 479}